**Computed geometry (isolated molecules, Å, at the energy minimum)**

36
C14H18N4
C 2.56 -2.55 1.74
C 1.15 -0.41 0.30
H 3.22 -0.02 0.81
N 0.73 0.96 -0.01
C 2.64 -0.63 0.11
H 0.50 -2.94 1.27
H 1.20 -0.21 2.44
N -2.04 2.88 -1.41
C -2.94 1.88 -1.67
H 2.79 -3.60 1.88
H 0.65 -1.05 -0.43
H 2.93 -0.31 -0.90
H 0.78 -2.59 2.97
C -1.45 0.18 -0.79
N -3.61 -0.43 -1.64
C -2.68 0.53 -1.38
H -4.42 3.22 -2.48
C -4.73 -0.01 -2.18
C -0.52 1.18 -0.54
H 4.06 -2.25 0.21
H 3.13 -1.99 2.49
H 2.48 -2.71 -0.41
C -0.90 2.53 -0.88
C 1.43 2.06 0.63
H -0.37 -0.69 1.81
C 2.99 -2.09 0.34
H -5.47 -0.77 -2.39
C 0.70 -0.84 1.70
H -1.29 -0.86 -0.56
H 1.93 2.71 -0.10
N -5.08 1.26 -2.50
H 0.75 2.67 1.23
C -4.19 2.19 -2.24
C 1.07 -2.30 1.96
H -0.20 3.33 -0.70
H 2.19 1.66 1.30
SMILES: CN(c1cnc2cncnc2c1)C1CCCCC1

28
C12H10N6
N -0.44 -0.54 -1.12
C -0.14 -0.16 -2.49
C 1.75 3.39 0.86
C 0.71 1.40 -0.23
H 2.41 3.59 0.03
H 2.44 5.02 2.08
N -1.18 -2.64 -1.80
C -0.19 0.38 -0.10
C -0.99 0.34 1.09
C -0.64 -1.90 -0.84
H -1.82 -4.53 -2.31
N -0.89 1.17 2.09
C -0.24 -2.48 0.38
N -0.45 -3.76 0.65
C -1.03 -4.49 -0.30
H -0.49 0.86 -2.65
H 0.93 -0.21 -2.70
C 1.77 4.18 1.98
N 0.10 3.00 3.06
H -1.75 -0.43 1.18
C -1.38 -3.93 -1.52
N 0.96 3.98 3.06
C 0.84 2.32 0.84
C 0.04 2.17 1.98
H 0.27 -1.89 1.14
H 1.32 1.51 -1.11
H -0.67 -0.83 -3.15
H -1.21 -5.53 -0.09
SMILES: CN(c1cnc2nnccc2c1)c1cnccn1